Bonds broken and formed, computed (isolated molecules, 298.15 K, bond dissociation enthalpies in kJ/mol, machine-learned potential, ±2 kJ/mol):

FC(F)(F)c1ccc(C(F)(F)F)o1 + hydrogen fluoride (F) → Fc1ccc(C(F)(F)F)o1 + fluoroform (FC(F)F): ΔH 56.3 kJ/mol
  broken: C-C in FC(F)(F)c1ccc(C(F)(F)F)o1 479.2, F-H in hydrogen fluoride (F) 570.3
  formed: C-F in Fc1ccc(C(F)(F)F)o1 547.1, C-H in fluoroform (FC(F)F) 446.1